Proton affinities (calculated, isolated molecules, 298.15 K, machine-learned potential, ±0.5 kcal/mol)

NN1CCC(O)CC1=O:

ion formed	atom	proton affinity (kcal/mol)
NN1CCC(O)CC1=[OH+]	O	222.8
[NH3+]N1CCC(O)CC1=O	N	214.2

OC(Cl)CF:

ion formed	atom	proton affinity (kcal/mol)
[OH2+]C(Cl)CF	O	172.0

C=CN(C)CC(C)(C)C:

ion formed	atom	proton affinity (kcal/mol)
C=C[NH+](C)CC(C)(C)C	N	222.6

CCN=CCOC:

ion formed	atom	proton affinity (kcal/mol)
CC[NH+]=CCOC	N	230.7

CCCOCN(C)C:

ion formed	atom	proton affinity (kcal/mol)
CCCOC[NH+](C)C	N	227.3

O=Cc1ccc(F)cc1:

ion formed	atom	proton affinity (kcal/mol)
[OH+]=Cc1ccc(F)cc1	O	198.5

COCN(CO)C(=O)O:

ion formed	atom	proton affinity (kcal/mol)
COCN(CO)C(O)=[OH+]	O	206.1
C[OH+]CN(CO)C(=O)O	O	201.4
COCN(C[OH2+])C(=O)O	O	199.5

CS(=O)C=N:

ion formed	atom	proton affinity (kcal/mol)
CS(=O)C=[NH2+]	N	207.3
CS(=[OH+])C=N	O	203.4

CC(=O)OC=CCCO:

ion formed	atom	proton affinity (kcal/mol)
CC(=[OH+])OC=CCCO	O	208.3

NC(C(=O)O)C1CCC1:

ion formed	atom	proton affinity (kcal/mol)
[NH3+]C(C(=O)O)C1CCC1	N	219.1